Computed conformers of C[Si](C)(C[N+](=O)[O-])c1nc(C(F)F)n[nH]1 (gas phase, atoms numbered as in the SMILES, hydrogens last, ±0.004 eV)

| conformer | shape | relative energy (eV) |
| --- | --- | --- |
| 1 | C1-Si2-C4-N5 -42°; Si2-C4-N5-O6 105°; C1-Si2-C8-N9 -94°; N9-C10-C11-F12 -60°; hydrogen bond N15-H···O7 2.09 Å | 0.000 |
| 2 | C1-Si2-C4-N5 166°; Si2-C4-N5-O6 73°; C1-Si2-C8-N9 -33°; N9-C10-C11-F12 -125°; hydrogen bond N15-H···O6 2.09 Å | 0.040 |